Isomers, computed (gas phase, 298.15 K)

C16H29ClN2OS (±0.013 eV):

| isomer | enthalpy above the lowest of these (eV) |
| --- | --- |
| C[C@@H]1CC[C@@H](C)[C@@]23[C@@H]1CCC[C@@H](S)[C@@H]2COC[C@]3(Cl)NN | 0.000 |
| C[C@@H]1CC[C@@H](C)[C@]23[C@@H]1CCC[C@@H](S)[C@H]2COC[C@]3(Cl)NN | 0.508 |
| C[C@@H]1CC[C@@H](C)[C@@]23[C@H]1CCC[C@H](S)[C@@H]2COC[C@]3(Cl)NN | 0.586 |
| C[C@@H]1CC[C@@H](C)[C@]23[C@@H]1CCC[C@H](S)[C@@H]2COC[C@@]3(Cl)NN | 0.809 |

C12H24FN3O2 (±0.012 eV):

| isomer | enthalpy above the lowest of these (eV) |
| --- | --- |
| CCO[C@@H]1[C@H](F)[C@H]2CCC[C@@H]2C[C@@]1(CNN)NO | 0.000 |
| CCO[C@@H]1[C@@H](F)[C@H]2CCC[C@H]2C[C@]1(CNN)NO | 0.054 |
| CCO[C@@H]1[C@@H](F)[C@H]2CCC[C@H]2C[C@@]1(CNN)NO | 0.105 |
| CCO[C@@H]1[C@H](F)[C@@H]2CCC[C@@H]2C[C@@]1(CNN)NO | 0.107 |

C11H24N2S (±0.03 eV):

| isomer | enthalpy above the lowest of these (eV) |
| --- | --- |
| CN(C)[C@@]1(C)CCC[C@H](S)C[C@@H]1CN | 0.000 |
| CC(C)(C)[C@@]1(CN)CCCNCSC1 | 0.023 |
| CN(C)[C@@H]1CSNC[C@H](C(C)(C)C)C1 | 0.210 |
| CS[C@@H]1C[C@@H](N(C)C)CC[C@H]1N(C)C | 0.228 |
| CS[C@@H]1C[C@@H](N(N)C(C)(C)C)C[C@@H]1C | 0.302 |

C7H15O5P (±0.01 eV):

| isomer | enthalpy above the lowest of these (eV) |
| --- | --- |
| CC(C)[C@@H]1CO[C@@H](OP(=O)(O)O)C1 | 0.000 |
| CC(C)[C@@H]1CO[C@H](OP(=O)(O)O)C1 | 0.059 |